**Electron affinities of radicals (computed, isolated molecules, 298.15 K, ±0.019 eV)**

radical,anion,electron affinity (eV)
O=C[C]1CCS1,O=C[C-]1CCS1,1.470
O=C[C]1CNC(F)O1,O=C[C-]1CNC(F)O1,1.592
O=CC1C[N]C(F)O1,O=CC1C[N-]C(F)O1,2.365
O=C[C]1CNCN1,O=C[C-]1CNCN1,1.094
O=CC1C[N]CN1,O=CC1C[N-]CN1,1.328
O=CC1CNC[N]1,O=CC1CNC[N-]1,1.445